## Deprotonation enthalpies of O=CC1NC(=O)NC1=O, calculated (isolated molecules, 298.15 K, from a machine-learned potential, ±2 kJ/mol)

{"ion_formed": "O=C[c-]1[nH]c(=O)[nH]c1=O", "atom": "C", "deprotonation_enthalpy_kj_per_mol": 1361.2}
{"ion_formed": "O=CC1NC(=O)[N-]C1=O", "atom": "N", "deprotonation_enthalpy_kj_per_mol": 1392.3}
{"ion_formed": "O=CC1[N-]C(=O)NC1=O", "atom": "N", "deprotonation_enthalpy_kj_per_mol": 1416.6}